**Computed conformers (gas phase, atoms numbered as in the SMILES, hydrogens last, from a machine-learned potential, ±0.4 kJ/mol)**

C[C@@H](CN(C#N)[Si](C)(C)C)O[C@@H]1O[C@@H](C(N)=O)[C@@H](P(C)C)[C@H]1N:

conformer	shape	energy above the lowest (kJ/mol)
1	C1-C2-C3-N4 -174°; C2-C3-N4-C5 -79°; C3-N4-Si7-C8 26°; C1-C2-O11-C12 137°; C2-O11-C12-O13 -75°; hydrogen bond N16-H···N23 2.20 Å	0.0
2	C1-C2-C3-N4 -71°; C2-C3-N4-C5 94°; C3-N4-Si7-C8 -22°; C1-C2-O11-C12 160°; C2-O11-C12-O13 -57°; hydrogen bond N16-H···N23 2.28 Å	12.1
3	C1-C2-C3-N4 -63°; C2-C3-N4-C5 -61°; C3-N4-Si7-C8 56°; C1-C2-O11-C12 99°; C2-O11-C12-O13 -66°	16.7
4	C1-C2-C3-N4 179°; C2-C3-N4-C5 59°; C3-N4-Si7-C8 166°; C1-C2-O11-C12 118°; C2-O11-C12-O13 -71°	24.2
5	C1-C2-C3-N4 52°; C2-C3-N4-C5 -91°; C3-N4-Si7-C8 25°; C1-C2-O11-C12 70°; C2-O11-C12-O13 -87°	26.5

C[C@@H](CN(C#N)[Si](C)(C)C)O[C@H]1O[C@@H](C(N)=O)[C@@H](P(C)C)[C@@H]1N:

conformer	shape	energy above the lowest (kJ/mol)
1	C1-C2-C3-N4 175°; C2-C3-N4-C5 49°; C3-N4-Si7-C8 58°; C1-C2-O11-C12 65°; C2-O11-C12-O13 58°	0.0
2	C1-C2-C3-N4 -179°; C2-C3-N4-C5 45°; C3-N4-Si7-C8 178°; C1-C2-O11-C12 83°; C2-O11-C12-O13 67°; hydrogen bond N16-H···N6 2.16 Å	4.5
3	C1-C2-C3-N4 57°; C2-C3-N4-C5 -84°; C3-N4-Si7-C8 156°; C1-C2-O11-C12 83°; C2-O11-C12-O13 81°; hydrogen bond N16-H···O11 2.14 Å	10.3
4	C1-C2-C3-N4 53°; C2-C3-N4-C5 65°; C3-N4-Si7-C8 174°; C1-C2-O11-C12 33°; C2-O11-C12-O13 67°; hydrogen bond N16-H···O11 2.16 Å; hydrogen bond N23-H···N6 2.28 Å	14.9
5	C1-C2-C3-N4 61°; C2-C3-N4-C5 81°; C3-N4-Si7-C8 170°; C1-C2-O11-C12 99°; C2-O11-C12-O13 76°; hydrogen bond N16-H···O11 2.12 Å	15.6

C[C@@H](CN(C(=O)O)c1cncnn1)[C@]12CCCCC[C@@H]1CCN2:

conformer	shape	energy above the lowest (kJ/mol)
1	C1-C2-C3-N4 -144°; C2-C3-N4-C5 -131°; C3-N4-C5-O6 12°; N4-C5-O7-H30 180°; C3-N4-C8-C9 -151°	0.0
2	C1-C2-C3-N4 -52°; C2-C3-N4-C5 94°; C3-N4-C5-O6 10°; N4-C5-O7-H30 179°; C3-N4-C8-C9 -151°	1.2
3	C1-C2-C3-N4 -64°; C2-C3-N4-C5 112°; C3-N4-C5-O6 174°; N4-C5-O7-H30 179°; C3-N4-C8-C9 159°	9.0
4	C1-C2-C3-N4 -63°; C2-C3-N4-C5 114°; C3-N4-C5-O6 174°; N4-C5-O7-H30 180°; C3-N4-C8-C9 157°	9.6
5	C1-C2-C3-N4 -71°; C2-C3-N4-C5 121°; C3-N4-C5-O6 -10°; N4-C5-O7-H30 -179°; C3-N4-C8-C9 147°	12.0

C[C@@H](CN(C(=O)O)c1cncnn1)[C@]12CCCCC[C@H]1CCN2:

conformer	shape	energy above the lowest (kJ/mol)
1	C1-C2-C3-N4 -53°; C2-C3-N4-C5 -83°; C3-N4-C5-O6 -176°; N4-C5-O7-H30 -179°; C3-N4-C8-C9 -149°	0.0
2	C1-C2-C3-N4 -167°; C2-C3-N4-C5 64°; C3-N4-C5-O6 6°; N4-C5-O7-H30 178°; C3-N4-C8-C9 -141°	6.5
3	C1-C2-C3-N4 -63°; C2-C3-N4-C5 104°; C3-N4-C5-O6 2°; N4-C5-O7-H30 0°; C3-N4-C8-C9 -4°; hydrogen bond O7-H···N13 1.64 Å	7.1
4	C1-C2-C3-N4 -67°; C2-C3-N4-C5 94°; C3-N4-C5-O6 11°; N4-C5-O7-H30 179°; C3-N4-C8-C9 -160°	9.4
5	C1-C2-C3-N4 48°; C2-C3-N4-C5 105°; C3-N4-C5-O6 175°; N4-C5-O7-H30 177°; C3-N4-C8-C9 145°	10.4

C[C@@H](CN(C)C)[C@H](C(=O)c1ccon1)S(C)(=O)=O:

conformer	shape	energy above the lowest (kJ/mol)
1	C1-C2-C3-N4 100°; C2-C3-N4-C5 -80°; C1-C2-C7-C8 -159°; C2-C7-C8-O9 -51°; C7-C8-C10-C11 169°	0.0
2	C1-C2-C3-N4 173°; C2-C3-N4-C5 -147°; C1-C2-C7-C8 169°; C2-C7-C8-O9 -54°; C7-C8-C10-C11 30°	0.0
3	C1-C2-C3-N4 -60°; C2-C3-N4-C5 167°; C1-C2-C7-C8 176°; C2-C7-C8-O9 -50°; C7-C8-C10-C11 171°	4.4
4	C1-C2-C3-N4 -174°; C2-C3-N4-C5 83°; C1-C2-C7-C8 -169°; C2-C7-C8-O9 120°; C7-C8-C10-C11 -174°	6.9
5	C1-C2-C3-N4 177°; C2-C3-N4-C5 70°; C1-C2-C7-C8 80°; C2-C7-C8-O9 -28°; C7-C8-C10-C11 170°	8.5

C[C@@H](CN(C)C)[C@@](C)(C1CCCCC1)[C@@H]1CC[C@H](F)C1:

conformer	shape	energy above the lowest (kJ/mol)
1	C1-C2-C3-N4 -140°; C2-C3-N4-C5 73°; C1-C2-C7-C8 -60°; C2-C7-C9-C10 42°; C2-C7-C15-C16 -71°; C7 on C9 equatorial	0.0
2	C1-C2-C3-N4 -61°; C2-C3-N4-C5 165°; C1-C2-C7-C8 -64°; C2-C7-C9-C10 57°; C2-C7-C15-C16 89°; C7 on C9 equatorial	0.8
3	C1-C2-C3-N4 -142°; C2-C3-N4-C5 76°; C1-C2-C7-C8 63°; C2-C7-C9-C10 169°; C2-C7-C15-C16 -81°; C7 on C9 equatorial	3.1
4	C1-C2-C3-N4 -50°; C2-C3-N4-C5 172°; C1-C2-C7-C8 -150°; C2-C7-C9-C10 167°; C2-C7-C15-C16 64°; C7 on C9 equatorial	3.3
5	C1-C2-C3-N4 73°; C2-C3-N4-C5 169°; C1-C2-C7-C8 -64°; C2-C7-C9-C10 52°; C2-C7-C15-C16 78°; C7 on C9 equatorial	10.4